Computed bonds broken and formed (gas phase, 298.15 K, bond dissociation enthalpies in kcal/mol, ±0.5 kcal/mol):

CCCOC(=O)CCN + chloromethane, CCl -> CCCOC(=O)CCC + NCl: ΔH 19.6 kcal/mol
  broken: C-N in CCCOC(=O)CCN 87.0, C-Cl in chloromethane, CCl 83.6
  formed: C-C in CCCOC(=O)CCC 89.7, N-Cl in NCl 61.3

CCCOC(=O)CO + methane, C -> CC(=O)CO + 1-propanol, CCCO: ΔH 14.4 kcal/mol
  broken: C-O in CCCOC(=O)CO 101.8, C-H in methane, C 104.7
  formed: C-C in CC(=O)CO 87.5, O-H in 1-propanol, CCCO 104.6

CCCOC(=O)CS + hydrogen chloride, Cl -> CCCOC(=O)CCl + hydrogen sulfide, S: ΔH 5.0 kcal/mol
  broken: C-S in CCCOC(=O)CS 69.4, Cl-H in hydrogen chloride, Cl 103.0
  formed: C-Cl in CCCOC(=O)CCl 76.5, S-H in hydrogen sulfide, S 90.9